Computed enthalpies of isomers of C5H11ClN2O2S (isolated molecules, 298.15 K, ±0.009 eV)

| isomer | enthalpy above the lowest of these (eV) |
| --- | --- |
| CS(=O)(=O)[C@@H]1NCC[C@H](Cl)N1 | 0.168 |
| CS(=O)(=O)[C@@H]1NCC[C@@H](Cl)N1 | 0.000 |